Electron affinities of radicals (calculated, gas phase, 298.15 K, ±0.019 eV)

radical,anion,electron affinity (eV)
[O]N=CCC(F)(F)F,[O-]N=CCC(F)(F)F,1.997
[O]N=CCC(F)F,[O-]N=CCC(F)F,1.981
[O]N=CCC1CC1,[O-]N=CCC1CC1,1.531
[O]N=CCC1CCC1,[O-]N=CCC1CCC1,1.517
[O]N=CCC1CO1,[O-]N=CCC1CO1,1.728
ON=CC[S],ON=CC[S-],2.358